## Calculated reaction enthalpies from bond strengths (isolated molecules, 298.15 K, bond dissociation enthalpies in kJ/mol, machine-learned potential, ±2 kJ/mol)

CC(=O)NC=[N+](C)[O-] + ClCl -> CC(=O)NC=[N+]([O-])CCl + Cl
Broken: C-H in CC(=O)NC=[N+](C)[O-] 389.9, Cl-Cl in ClCl 242.0
Formed: C-Cl in CC(=O)NC=[N+]([O-])CCl 302.6, H-Cl in Cl 431.1
ΔH = 631.9 - 733.7 = -101.8 kJ/mol